Electron affinities of radicals (calculated, isolated molecules, 298.15 K, ±1.9 kJ/mol)

radical            anion               electron affinity (kJ/mol)
[C]#CC=NOC(C)=O    [C-]#CC=NOC(C)=O    380.8
C#CC=NOC([CH2])=O  C#CC=NOC([CH2-])=O  208.3